Conformers of C=C[C@H](OC/C=C\P(C)C)N(C)C, calculated (gas phase, atoms numbered as in the SMILES, hydrogens last, ±0.4 kJ/mol)

{"conformer": "1", "shape": "C1-C2-C3-O4 -6°; C2-C3-O4-C5 124°; C3-O4-C5-C6 -73°; O4-C5-C6-C7 114°; C6-C7-P8-C9 134°", "relative_energy_kj_per_mol": 0.0}
{"conformer": "2", "shape": "C1-C2-C3-O4 3°; C2-C3-O4-C5 88°; C3-O4-C5-C6 78°; O4-C5-C6-C7 -126°; C6-C7-P8-C9 -90°", "relative_energy_kj_per_mol": 0.8}
{"conformer": "3", "shape": "C1-C2-C3-O4 4°; C2-C3-O4-C5 87°; C3-O4-C5-C6 77°; O4-C5-C6-C7 -132°; C6-C7-P8-C9 -81°", "relative_energy_kj_per_mol": 1.2}
{"conformer": "4", "shape": "C1-C2-C3-O4 -136°; C2-C3-O4-C5 171°; C3-O4-C5-C6 -175°; O4-C5-C6-C7 -142°; C6-C7-P8-C9 173°", "relative_energy_kj_per_mol": 4.7}